Reaction enthalpies from bond strengths (calculated, gas phase, 298.15 K, bond dissociation enthalpies in kJ/mol, ±2 kJ/mol)

CCCCCOOC + hydrogen peroxide (OO) → water (O) + CCCC(O)COOC: ΔH -276.3 kJ/mol
  broken: H-C in CCCCCOOC 416.4, O-O in hydrogen peroxide (OO) 209.5
  formed: H-O in water (O) 496.4, C-O in CCCC(O)COOC 405.8

CC(C)(C)CC(O)CF + chloromethane (CCl) → CCC(C)(C)C + OC(Cl)CF: ΔH -6.9 kJ/mol
  broken: C-C in CC(C)(C)CC(O)CF 358.9, C-Cl in chloromethane (CCl) 349.7
  formed: C-C in CCC(C)(C)C 373.2, C-Cl in OC(Cl)CF 342.3